Computed enthalpies of isomers (isolated molecules, 298.15 K)

C9H10ClFO (±2 kJ/mol)

| isomer | enthalpy above the lowest of these (kJ/mol) |
| --- | --- |
| O[C@H](CCF)c1ccc(Cl)cc1 | 0.0 |
| OCC[C@H](F)c1ccc(Cl)cc1 | 2.4 |
| CO[C@H](Cl)Cc1ccc(F)cc1 | 22.3 |
| FC[C@H](Cl)COc1ccccc1 | 37.7 |
| Fc1ccc(COCCCl)cc1 | 45.9 |
| COC[C@H](Cl)c1ccc(F)cc1 | 47.6 |
| FCCOCc1ccc(Cl)cc1 | 52.6 |

C6H11O4P (±0.9 kJ/mol)

| isomer | enthalpy above the lowest of these (kJ/mol) |
| --- | --- |
| COP(=O)(/C=C/C(C)=O)OC | 0.0 |
| COP(=O)(/C=C\C(C)=O)OC | 10.4 |

C11H15FOSi (±3 kJ/mol)

| isomer | enthalpy above the lowest of these (kJ/mol) |
| --- | --- |
| C[Si](C)(C)O/C=C\c1ccc(F)cc1 | 0.0 |
| Fc1ccc([SiH2]OCC2CCC2)cc1 | 154.2 |

C7H13N3O4S (±3 kJ/mol)

| isomer | enthalpy above the lowest of these (kJ/mol) |
| --- | --- |
| CS(=O)(=O)[C@H](CCCO)Oc1cn[nH]n1 | 0.0 |
| O=[N+]([O-])[C@H]1NC[C@@H](CO/C=N/O)CCS1 | 290.1 |

C9H12N4O (±3 kJ/mol)

| isomer | enthalpy above the lowest of these (kJ/mol) |
| --- | --- |
| O=C(Nc1ccnnn1)C1CCCC1 | 0.0 |
| CCOc1cnc(C(C)(C)C#N)nn1 | 18.8 |
| C=C/C=C(\c1nc(C=O)n[nH]1)N(C)C | 55.3 |
| c1cnc(CO[C@H]2C[C@H]3N[C@H]3C2)nn1 | 152.8 |

C3H3BrN2O (±1.4 kJ/mol)

| isomer | enthalpy above the lowest of these (kJ/mol) |
| --- | --- |
| Oc1c[nH]c(Br)n1 | 0.0 |
| Nc1nc(Br)co1 | 16.3 |
| Oc1cc(Br)n[nH]1 | 56.2 |
| N#C[C@H](CBr)N=O | 253.2 |